## Computed isomers (isolated molecules, 298.15 K)

### C5H9N3 (±1.5 kJ/mol)

{"isomer": "CCc1cc(N)[nH]n1", "enthalpy_above_the_lowest_of_these_kj_per_mol": 0.0}
{"isomer": "CNc1cn[nH]c1C", "enthalpy_above_the_lowest_of_these_kj_per_mol": 43.4}
{"isomer": "[N-]=[N+]=NCC1CCC1", "enthalpy_above_the_lowest_of_these_kj_per_mol": 211.6}

### C9H11Cl2NO (±2 kJ/mol)

{"isomer": "N[C@](O)(CCl)Cc1ccc(Cl)cc1", "enthalpy_above_the_lowest_of_these_kj_per_mol": 0.0}
{"isomer": "N[C@](O)(CCCl)c1ccc(Cl)cc1", "enthalpy_above_the_lowest_of_these_kj_per_mol": 11.7}

### C12H18BrN2O2PS2 (±1.3 kJ/mol)

{"isomer": "COC[C@](C)(Br)C[P@@](CS)c1cnc(S)c(C(C)=O)n1", "enthalpy_above_the_lowest_of_these_kj_per_mol": 0.0}
{"isomer": "COC[C@](C)(Br)C[P@](CS)c1cnc(S)c(C(C)=O)n1", "enthalpy_above_the_lowest_of_these_kj_per_mol": 1.0}

### C15H27NO (±1.1 kJ/mol)

{"isomer": "C1CC[C@]2(COC3CCNCC3)CCC[C@@H]2C1", "enthalpy_above_the_lowest_of_these_kj_per_mol": 0.0}
{"isomer": "C1CC[C@]2(COC3CCNCC3)CCC[C@H]2C1", "enthalpy_above_the_lowest_of_these_kj_per_mol": 9.1}

### C6H9F3O3S (±1 kJ/mol)

{"isomer": "CS(=O)(=O)[C@H]1CO[C@H](C(F)(F)F)C1", "enthalpy_above_the_lowest_of_these_kj_per_mol": 0.0}
{"isomer": "CS(=O)(=O)[C@H]1CO[C@@H](C(F)(F)F)C1", "enthalpy_above_the_lowest_of_these_kj_per_mol": 1.6}

### C3H8NO2PS (±0.8 kJ/mol)

{"isomer": "C[S@](=O)[P@@H]CC(N)=O", "enthalpy_above_the_lowest_of_these_kj_per_mol": 0.0}
{"isomer": "C[S@](=O)[P@H]CC(N)=O", "enthalpy_above_the_lowest_of_these_kj_per_mol": 4.2}

### C8H12BrN5O (±3 kJ/mol)

{"isomer": "C[C@H](CBr)c1nc(CN)nnc1C(N)=O", "enthalpy_above_the_lowest_of_these_kj_per_mol": 0.0}
{"isomer": "CC(C)(C)/C(=N/O)c1nnn(/C=C/Br)n1", "enthalpy_above_the_lowest_of_these_kj_per_mol": 303.1}

### C6H12ClNO3 (±0.9 kJ/mol)

{"isomer": "CC(=O)N[C@H](O)[C@H](O)CCCl", "enthalpy_above_the_lowest_of_these_kj_per_mol": 0.0}
{"isomer": "CC(=O)N[C@H](O)[C@@H](O)CCCl", "enthalpy_above_the_lowest_of_these_kj_per_mol": 5.1}